Acidities (calculated, isolated molecules, 298.15 K, ±0.02 eV)

**COC(C)(O)P(C)C**

ion formed: atom | deprotonation enthalpy (eV)
COC(C)([O-])P(C)C: O | 15.391

**COC(C)(O)S**

COC(C)(O)[S-]: S | 14.762

**COC(C)(O)S(C)(=O)=O**

[CH2-]S(=O)(=O)C(C)(O)OC: C | 15.575

**COC(C)(O)S(C)=O**

COC(C)([O-])S(C)=O: O | 14.913
[CH2-]S(=O)C(C)(O)OC: C | 15.820

**COC(O)(C#N)CO**

COC([O-])(C#N)CO: O | 14.630